Calculated effects of one substituent (isolated molecules, 298.15 K, machine-learned potential, ±2 kJ/mol)

Bond dissociation enthalpy

substituent: molecule | product | bond dissociation enthalpy (kJ/mol)
H: CCCCCS(C)(=O)=O | [CH2]C + [CH2]CCS(C)(=O)=O | 372.5
vinyl: C=CCCCCCS(C)(=O)=O | [CH2]CC=C + [CH2]CCS(C)(=O)=O | 374.9
amino: CS(=O)(=O)CCCCCN | [CH2]CCS(C)(=O)=O + [CH2]CN | 375.5
phenyl: CS(=O)(=O)CCCCCc1ccccc1 | [CH2]CCS(C)(=O)=O + [CH2]Cc1ccccc1 | 378.1
methylsulfonyl: CS(=O)(=O)CCCCCS(C)(=O)=O | [CH2]CS(C)(=O)=O + [CH2]CCS(C)(=O)=O | 378.8
cyano: CS(=O)(=O)CCCCCC#N | [CH2]CCS(C)(=O)=O + [CH2]CC#N | 379.8
nitro: CS(=O)(=O)CCCCC[N+](=O)[O-] | [CH2]CCS(C)(=O)=O + [CH2]C[N+](=O)[O-] | 381.9
acetoxy: CC(=O)OCCCCCS(C)(=O)=O | [CH2]COC(C)=O + [CH2]CCS(C)(=O)=O | 382.5

vinyl: C=CC1CCN(NC(C)=O)CC1 | C=C[C]1CCN(NC(C)=O)CC1 + [H] | 352.6
cyano: CC(=O)NN1CCC(C#N)CC1 | CC(=O)NN1CC[C](C#N)CC1 + [H] | 382.0
methylthio: CSC1CCN(NC(C)=O)CC1 | CS[C]1CCN(NC(C)=O)CC1 + [H] | 387.4
acetamido: CC(=O)NC1CCN(NC(C)=O)CC1 | CC(=O)N[C]1CCN(NC(C)=O)CC1 + [H] | 396.4
isopropyl: CC(=O)NN1CCC(C(C)C)CC1 | CC(=O)NN1CC[C](C(C)C)CC1 + [H] | 408.1
cyclopropyl: CC(=O)NN1CCC(C2CC2)CC1 | CC(=O)NN1CC[C](C2CC2)CC1 + [H] | 409.8
aminomethyl: CC(=O)NN1CCC(CN)CC1 | CC(=O)NN1CC[C](CN)CC1 + [H] | 413.2
acetoxy: CC(=O)NN1CCC(OC(C)=O)CC1 | CC(=O)NN1CC[C](OC(C)=O)CC1 + [H] | 413.2

Deprotonation enthalpy

substituent: molecule | product | deprotonation enthalpy (kJ/mol)
hydroxymethyl: NCC(N)CCO | [NH-]C(CN)CCO | 1570.5
formyl: NCC(N)CC=O | [NH-]C(CN)CC=O | 1600.0
ethynyl: C#CCC(N)CN | C#CCC([NH-])CN | 1607.3
isopropyl: CC(C)CC(N)CN | CC(C)CC([NH-])CN | 1617.8
tert-butyl: CC(C)(C)CC(N)CN | CC(C)(C)CC([NH-])CN | 1618.9
methoxy: COCC(N)CN | COCC([NH-])CN | 1621.4
ethyl: CCCC(N)CN | CCCC([NH-])CN | 1623.6
methyl: CCC(N)CN | CCC([NH-])CN | 1626.9